**Conformers, computed (isolated molecules, atoms numbered as in the SMILES, hydrogens last, from a machine-learned potential, ±0.1 kcal/mol)**

FC/N=C\C=C\C1CC1

{"conformer": "1", "shape": "F1-C2-N3-C4 -4°; N3-C4-C5-C6 -180°; C5-C6-C7-C8 76°", "energy_above_the_lowest_kcal_per_mol": 0.00}
{"conformer": "2", "shape": "F1-C2-N3-C4 -180°; N3-C4-C5-C6 -179°; C5-C6-C7-C8 -77°", "energy_above_the_lowest_kcal_per_mol": 0.85}
{"conformer": "3", "shape": "F1-C2-N3-C4 157°; N3-C4-C5-C6 30°; C5-C6-C7-C8 17°", "energy_above_the_lowest_kcal_per_mol": 3.93}
{"conformer": "4", "shape": "F1-C2-N3-C4 165°; N3-C4-C5-C6 21°; C5-C6-C7-C8 -16°", "energy_above_the_lowest_kcal_per_mol": 4.16}
{"conformer": "5", "shape": "F1-C2-N3-C4 156°; N3-C4-C5-C6 30°; C5-C6-C7-C8 57°", "energy_above_the_lowest_kcal_per_mol": 4.19}

FC/N=C\C=C/c1ccc(C(F)(F)F)cc1

{"conformer": "1", "shape": "F1-C2-N3-C4 -177°; N3-C4-C5-C6 167°; C5-C6-C7-C8 143°; C9-C10-C11-F12 69°", "energy_above_the_lowest_kcal_per_mol": 0.00}
{"conformer": "2", "shape": "F1-C2-N3-C4 177°; N3-C4-C5-C6 -167°; C5-C6-C7-C8 -145°; C9-C10-C11-F12 -11°", "energy_above_the_lowest_kcal_per_mol": 0.02}
{"conformer": "3", "shape": "F1-C2-N3-C4 151°; N3-C4-C5-C6 53°; C5-C6-C7-C8 39°; C9-C10-C11-F12 -27°", "energy_above_the_lowest_kcal_per_mol": 1.84}

FC/N=C\C=C\c1ccc(C(F)(F)F)cc1

{"conformer": "1", "shape": "F1-C2-N3-C4 0°; N3-C4-C5-C6 -180°; C5-C6-C7-C8 6°; C9-C10-C11-F12 102°", "energy_above_the_lowest_kcal_per_mol": 0.00}
{"conformer": "2", "shape": "F1-C2-N3-C4 -178°; N3-C4-C5-C6 179°; C5-C6-C7-C8 -3°; C9-C10-C11-F12 -46°", "energy_above_the_lowest_kcal_per_mol": 1.47}
{"conformer": "3", "shape": "F1-C2-N3-C4 -157°; N3-C4-C5-C6 -30°; C5-C6-C7-C8 163°; C9-C10-C11-F12 -47°", "energy_above_the_lowest_kcal_per_mol": 4.68}
{"conformer": "4", "shape": "F1-C2-N3-C4 87°; N3-C4-C5-C6 -40°; C5-C6-C7-C8 171°; C9-C10-C11-F12 127°", "energy_above_the_lowest_kcal_per_mol": 5.62}
{"conformer": "5", "shape": "F1-C2-N3-C4 -10°; N3-C4-C5-C6 -44°; C5-C6-C7-C8 -3°; C9-C10-C11-F12 97°", "energy_above_the_lowest_kcal_per_mol": 6.25}